# Conformers, computed (isolated molecules, atoms numbered as in the SMILES, hydrogens last, ±0.1 kcal/mol)

## Cc1ccc([C@@H](Br)CC#N)cc1

conformer: shape, ΔE (kcal/mol)
1: C4-C5-C6-Br7 118°; C5-C6-C8-C9 62°, 0.00
2: C4-C5-C6-Br7 120°; C5-C6-C8-C9 173°, 0.59
3: C4-C5-C6-Br7 129°; C5-C6-C8-C9 -62°, 0.76

## Cc1ccc([C@@H](Br)CC(C)C)cc1

1: C4-C5-C6-Br7 110°; C5-C6-C8-C9 58°; C6-C8-C9-C10 60°, 0.00
2: C4-C5-C6-Br7 115°; C5-C6-C8-C9 178°; C6-C8-C9-C10 -55°, 0.19
3: C4-C5-C6-Br7 -69°; C5-C6-C8-C9 70°; C6-C8-C9-C10 -76°, 1.52
4: C4-C5-C6-Br7 115°; C5-C6-C8-C9 67°; C6-C8-C9-C10 52°, 1.87
5: C4-C5-C6-Br7 105°; C5-C6-C8-C9 148°; C6-C8-C9-C10 -174°, 2.91

## Cc1ccc([C@@H](Br)CCCO)cc1

1: C4-C5-C6-Br7 -72°; C5-C6-C8-C9 57°; C6-C8-C9-C10 66°; C8-C9-C10-O11 -68°; C9-C10-O11-H26 -56°, 0.00
2: C4-C5-C6-Br7 118°; C5-C6-C8-C9 180°; C6-C8-C9-C10 -52°; C8-C9-C10-O11 -54°; C9-C10-O11-H26 -175°, 0.00
3: C4-C5-C6-Br7 113°; C5-C6-C8-C9 174°; C6-C8-C9-C10 -175°; C8-C9-C10-O11 63°; C9-C10-O11-H26 180°, 0.28
4: C4-C5-C6-Br7 122°; C5-C6-C8-C9 62°; C6-C8-C9-C10 76°; C8-C9-C10-O11 -68°; C9-C10-O11-H26 -177°, 0.28
5: C4-C5-C6-Br7 111°; C5-C6-C8-C9 62°; C6-C8-C9-C10 177°; C8-C9-C10-O11 -61°; C9-C10-O11-H26 -67°, 0.65

## Cc1ccc([C@@H](Br)CCl)cc1

1: C4-C5-C6-Br7 118°; C5-C6-C8-Cl9 65°, 0.00
2: C4-C5-C6-Br7 123°; C5-C6-C8-Cl9 172°, 1.20
3: C4-C5-C6-Br7 -44°; C5-C6-C8-Cl9 -62°, 2.30

## Cc1ccc([C@@H](Br)Cc2ccc(F)cc2)cc1

1: C4-C5-C6-Br7 -57°; C5-C6-C8-C9 63°; C6-C8-C9-C10 -92°, 0.00
2: C4-C5-C6-Br7 128°; C5-C6-C8-C9 63°; C6-C8-C9-C10 -92°, 0.01
3: C4-C5-C6-Br7 125°; C5-C6-C8-C9 64°; C6-C8-C9-C10 89°, 0.01
4: C4-C5-C6-Br7 -59°; C5-C6-C8-C9 64°; C6-C8-C9-C10 -90°, 0.06
5: C4-C5-C6-Br7 -46°; C5-C6-C8-C9 -58°; C6-C8-C9-C10 89°, 1.17

## Cc1ccc(CC(Br)Br)cc1

1: C4-C5-C6-C7 101°; C5-C6-C7-Br8 -66°, 0.00
2: C4-C5-C6-C7 90°; C5-C6-C7-Br8 -63°, 0.90
3: C4-C5-C6-C7 179°; C5-C6-C7-Br8 -63°, 3.59